Electron affinities of radicals (calculated, gas phase, 298.15 K, machine-learned potential, ±0.5 kcal/mol)

{"radical": "O=C([CH]O)NCCc1ccccc1", "anion": "O=C([CH-]O)NCCc1ccccc1", "electron_affinity_kcal_per_mol": 27.2}
{"radical": "O=C([CH]O)NCc1ccccc1", "anion": "O=C([CH-]O)NCc1ccccc1", "electron_affinity_kcal_per_mol": 28.3}
{"radical": "O=C([CH]O)NCF", "anion": "O=C([CH-]O)NCF", "electron_affinity_kcal_per_mol": 31.4}
{"radical": "O=C([CH]O)NCS", "anion": "O=C([CH-]O)NCS", "electron_affinity_kcal_per_mol": 31.6}
{"radical": "O=C([CH]O)NCc1ccc(C(F)(F)F)cc1", "anion": "O=C([CH-]O)NCc1ccc(C(F)(F)F)cc1", "electron_affinity_kcal_per_mol": 33.8}
{"radical": "O=C([CH]OC(F)(F)F)NCOc1ccccc1", "anion": "O=C([CH-]OC(F)(F)F)NCOc1ccccc1", "electron_affinity_kcal_per_mol": 52.3}
{"radical": "[O]CC(=O)NCc1ccccc1", "anion": "O=C(C[O-])NCc1ccccc1", "electron_affinity_kcal_per_mol": 61.6}
{"radical": "[O]CC(=O)NCCc1ccccc1", "anion": "O=C(C[O-])NCCc1ccccc1", "electron_affinity_kcal_per_mol": 61.9}
{"radical": "O=C(CO)NC[S]", "anion": "O=C(CO)NC[S-]", "electron_affinity_kcal_per_mol": 64.1}
{"radical": "[O]CC(=O)NCS", "anion": "O=C(C[O-])NCS", "electron_affinity_kcal_per_mol": 64.2}
{"radical": "[O]CC(=O)NCF", "anion": "O=C(C[O-])NCF", "electron_affinity_kcal_per_mol": 65.2}
{"radical": "[O]CC(=O)NCc1ccc(C(F)(F)F)cc1", "anion": "O=C(C[O-])NCc1ccc(C(F)(F)F)cc1", "electron_affinity_kcal_per_mol": 66.1}
{"radical": "O=C(CO)[N]CCc1ccccc1", "anion": "O=C(CO)[N-]CCc1ccccc1", "electron_affinity_kcal_per_mol": 74.5}
{"radical": "O=C(CO)[N]Cc1ccccc1", "anion": "O=C(CO)[N-]Cc1ccccc1", "electron_affinity_kcal_per_mol": 75.4}
{"radical": "O=C(CO)[N]CS", "anion": "O=C(CO)[N-]CS", "electron_affinity_kcal_per_mol": 78.8}
{"radical": "O=C(CO)[N]CF", "anion": "O=C(CO)[N-]CF", "electron_affinity_kcal_per_mol": 79.8}
{"radical": "O=C(CO)[N]Cc1ccc(C(F)(F)F)cc1", "anion": "O=C(CO)[N-]Cc1ccc(C(F)(F)F)cc1", "electron_affinity_kcal_per_mol": 81.5}
{"radical": "O=C(COC(F)(F)F)[N]COc1ccccc1", "anion": "O=C(COC(F)(F)F)[N-]COc1ccccc1", "electron_affinity_kcal_per_mol": 83.7}
{"radical": "[O]P(=O)(O)OCC(=O)NCCO", "anion": "O=C(COP(=O)([O-])O)NCCO", "electron_affinity_kcal_per_mol": 111.6}
{"radical": "[O]P(=O)(O)OCC(=O)NCCc1ccccc1", "anion": "O=C(COP(=O)([O-])O)NCCc1ccccc1", "electron_affinity_kcal_per_mol": 113.6}